Enthalpies of homolysis, calculated (isolated molecules, 298.15 K, machine-learned potential, ±0.02 eV):

**C=CCCC(=S)C#N**

| bond | radicals formed | enthalpy of homolysis (eV) |
| --- | --- | --- |
| C-H | [CH]=CCCC(=S)C#N + hydrogen atom ([H]) | 4.842 |
| C-C | C=CCC[C]=S + [C]#N | 4.778 |
| C-H | C=[C]CCC(=S)C#N + hydrogen atom ([H]) | 4.703 |
| C-C | vinyl radical ([CH]=C) + [CH2]CC(=S)C#N | 4.388 |
| C-H | C=C[CH]CC(=S)C#N + hydrogen atom ([H]) | 3.720 |
| C-C | [CH2]CC=C + N#C[C]=S | 3.605 |
| C-H | C=CC[CH]C(=S)C#N + hydrogen atom ([H]) | 3.423 |
| C-C | allyl radical ([CH2]C=C) + [CH2]C(=S)C#N | 2.465 |

**C#Cc1cccc(C=CCC)c1**

| bond | radicals formed | enthalpy of homolysis (eV) |
| --- | --- | --- |
| C-C | [C]#C + CCC=Cc1c[c]ccc1 | 6.054 |
| C-H | [C]#Cc1cccc(C=CCC)c1 + hydrogen atom ([H]) | 5.661 |
| C-C | C#Cc1c[c]ccc1 + [CH]=CCC | 5.081 |
| C-H | C#Cc1[c]ccc(C=CCC)c1 + hydrogen atom ([H]) | 4.956 |
| C-H | C#Cc1[c]c(C=CCC)ccc1 + hydrogen atom ([H]) | 4.911 |
| C-H | C#Cc1c[c]cc(C=CCC)c1 + hydrogen atom ([H]) | 4.889 |
| C-H | C#Cc1cc[c]c(C=CCC)c1 + hydrogen atom ([H]) | 4.868 |
| C-H | C#Cc1cccc(C=[C]CC)c1 + hydrogen atom ([H]) | 4.679 |
| C-H | C#Cc1cccc([C]=CCC)c1 + hydrogen atom ([H]) | 4.490 |
| C-H | C#Cc1cccc(C=CC[CH2])c1 + hydrogen atom ([H]) | 4.408 |
| C-C | [CH]=Cc1cccc(C#C)c1 + ethyl radical ([CH2]C) | 4.357 |
| C-H | C#Cc1cccc(C=C[CH]C)c1 + hydrogen atom ([H]) | 3.504 |
| C-C | C#Cc1cccc(C=C[CH2])c1 + methyl radical ([CH3]) | 3.065 |